# Calculated conformers (gas phase, atoms numbered as in the SMILES, hydrogens last, ±0.1 kcal/mol)

## C=Cc1ccc2cc(B(O)O)c(O)c(N)c2n1

conformer	shape	relative energy (kcal/mol)
1	C1-C2-C3-C4 -176°; C7-C8-B9-O10 1°; C8-B9-O10-H24 0°; C8-B9-O11-H25 180°; C8-C12-O13-H26 -1°; hydrogen bond O13-H···O11 1.82 Å	0.00
2	C1-C2-C3-C4 -179°; C7-C8-B9-O10 173°; C8-B9-O10-H24 1°; C8-B9-O11-H25 -2°; C8-C12-O13-H26 163°	3.05
3	C1-C2-C3-C4 -2°; C7-C8-B9-O10 144°; C8-B9-O10-H24 -11°; C8-B9-O11-H25 -6°; C8-C12-O13-H26 -22°	6.03
4	C1-C2-C3-C4 -178°; C7-C8-B9-O10 -37°; C8-B9-O10-H24 -6°; C8-B9-O11-H25 -12°; C8-C12-O13-H26 -20°	6.14

## C=Cc1ccc2cc(N(C)C/N=N/c3ccccc3)ccc2c1

conformer	shape	relative energy (kcal/mol)
1	C1-C2-C3-C4 -2°; C7-C8-N9-C10 9°; C8-N9-C11-N12 -65°; N9-C11-N12-N13 130°; N12-N13-C14-C15 -173°	0.00
2	C1-C2-C3-C4 0°; C7-C8-N9-C10 10°; C8-N9-C11-N12 -65°; N9-C11-N12-N13 131°; N12-N13-C14-C15 14°	0.01
3	C1-C2-C3-C4 2°; C7-C8-N9-C10 -1°; C8-N9-C11-N12 -73°; N9-C11-N12-N13 -122°; N12-N13-C14-C15 -1°	0.25
4	C1-C2-C3-C4 -1°; C7-C8-N9-C10 158°; C8-N9-C11-N12 72°; N9-C11-N12-N13 -135°; N12-N13-C14-C15 -11°	0.30
5	C1-C2-C3-C4 166°; C7-C8-N9-C10 8°; C8-N9-C11-N12 -64°; N9-C11-N12-N13 130°; N12-N13-C14-C15 13°	0.86